Computed acidities (isolated molecules, 298.15 K, ±0.5 kcal/mol)

C=CCC=CCS(C)(=O)=O

ion formed               atom  deprotonation enthalpy (kcal/mol)
C=CCC=C[CH-]S(C)(=O)=O   C     353.6
C=CCC=CCS([CH2-])(=O)=O  C     365.0

CC(=O)CC=CCC(=O)OO

ion formed               atom  deprotonation enthalpy (kcal/mol)
CC(=O)CC=C[CH-]C(=O)OO   C     339.6
CC(=O)[CH-]C=CCC(=O)OO   C     345.4
CC(=O)CC=CCC(=O)O[O-]    O     349.0
[CH2-]C(=O)CC=CCC(=O)OO  C     359.8

CC(=O)CC=CCC(C)C

ion formed             atom  deprotonation enthalpy (kcal/mol)
CC(=O)[CH-]C=CCC(C)C   C     353.8
[CH2-]C(=O)CC=CCC(C)C  C     364.6